Calculated proton affinities (gas phase, 298.15 K, machine-learned potential, ±0.5 kcal/mol)

CC(C)CSCCc1ccccc1:

ion formed	atom	proton affinity (kcal/mol)
CC(C)C[SH+]CCc1ccccc1	S	210.6

CC(C)CSCCl:

ion formed	atom	proton affinity (kcal/mol)
CC(C)C[SH+]CCl	S	195.9